# Proton affinity by substituent, computed (isolated molecules, 298.15 K, from a machine-learned potential, ±2 kJ/mol)

| substituent | molecule | product | proton affinity (kJ/mol) |
| --- | --- | --- | --- |
| difluoromethyl | CCCSSCC(F)F | CCC[SH+]SCC(F)F | 812.5 |
| methylsulfonyl | CCCSSCS(C)(=O)=O | CCC[SH+]SCS(C)(=O)=O | 815.1 |
| H | CCCSSC | CCC[SH+]SC | 818.5 |
| cyanomethyl | CCCSSCCC#N | CCC[SH+]SCCC#N | 820.8 |
| ethyl | CCCSSCCC | CCCS[SH+]CCC | 825.6 |
| carboxy | CCCSSCC(=O)O | CCC[SH+]SCC(=O)O | 832.8 |